Distorted molecules: computed positions (Å) and forces (eV/Å, ±0.009); atoms in the order of the SMILES, hydrogens last

CC(=O)OC1(C)OCCO1

Energy above the relaxed shape: 9.535 eV

atom,x (Å),y (Å),z (Å),Fx (eV/Å),Fy (eV/Å),Fz (eV/Å)
C1,2.370,-1.338,-1.217,5.386,-4.602,-8.544
C2,1.448,-0.777,-0.530,-6.487,3.052,14.658
O3,1.598,-0.925,0.894,-1.141,1.275,-6.408
O4,0.411,-0.160,-1.019,3.174,-0.684,-1.171
C5,-0.582,0.641,-0.199,-10.453,-18.932,-19.801
C6,-1.476,1.091,-1.485,-0.269,0.616,5.112
O7,-0.298,1.335,0.541,9.313,23.120,20.197
C8,-0.391,1.244,2.041,7.310,-13.676,-8.155
C9,-1.223,-0.336,1.825,5.330,1.593,-3.710
O10,-1.336,-0.352,0.359,-2.381,-2.447,2.372
H11,1.928,-2.075,-1.933,-0.064,0.514,0.194
H12,3.209,-1.869,-0.884,0.687,-0.297,1.797
H13,2.758,-0.610,-1.891,0.475,0.723,-0.935
H14,-2.203,1.651,-0.870,-0.601,-0.435,-0.942
H15,-0.976,1.796,-1.991,2.069,2.514,-2.063
H16,-1.836,0.362,-2.133,-0.642,-1.474,-0.438
H17,0.635,0.760,2.320,-1.718,1.861,-0.273
H18,-0.906,1.693,2.639,-5.776,6.821,5.361
H19,-2.116,-0.297,2.233,-4.206,-0.046,1.890
H20,-0.592,-1.207,2.003,-0.007,0.507,0.854

CC/C(O)=C/S(C)(=O)=O

Energy above the relaxed shape: 0.195 eV

atom,x (Å),y (Å),z (Å),Fx (eV/Å),Fy (eV/Å),Fz (eV/Å)
C1,-0.119,0.670,2.999,1.600,1.620,0.056
C2,0.626,0.944,1.668,-0.815,0.309,0.575
C3,-0.137,0.404,0.526,0.005,-0.496,-0.810
O4,-1.343,0.926,0.385,0.050,0.698,0.845
C5,0.376,-0.541,-0.299,0.978,-0.370,0.315
S6,-0.448,-1.226,-1.657,-1.193,-0.579,0.620
C7,0.353,-0.593,-3.046,0.545,1.222,-0.894
O8,-0.212,-2.652,-1.716,-0.480,0.774,0.292
O9,-1.826,-0.675,-1.644,1.632,-0.787,-0.053
H10,-0.168,-0.373,3.149,-0.289,-1.157,0.265
H11,-1.098,1.123,2.986,-0.208,-0.005,0.075
H12,0.499,1.113,3.824,-0.727,-0.376,-0.612
H13,0.720,2.016,1.501,0.043,0.106,0.107
H14,1.605,0.513,1.679,0.538,-0.222,0.051
H15,-1.779,0.476,-0.342,-0.502,-0.391,-0.714
H16,1.384,-0.937,-0.078,-0.831,0.184,-0.336
H17,1.423,-0.839,-3.039,-0.462,-0.139,0.062
H18,-0.148,-0.981,-3.932,0.077,-0.214,0.098
H19,0.239,0.495,-3.052,0.036,-0.175,0.058

CC(O)(O)c1ccco1

Energy above the relaxed shape: 0.522 eV

atom,x (Å),y (Å),z (Å),Fx (eV/Å),Fy (eV/Å),Fz (eV/Å)
C1,0.176,1.320,1.630,-0.497,-0.175,0.153
C2,-0.136,-0.073,1.122,-0.727,-1.150,-0.254
O3,-1.482,-0.455,1.499,2.973,8.934,3.902
O4,0.761,-1.033,1.631,0.055,0.175,0.024
C5,-0.006,-0.187,-0.365,0.096,0.090,-0.036
C6,0.667,-1.044,-1.170,-0.016,0.033,-0.017
C7,0.364,-0.645,-2.513,-0.013,0.012,0.042
C8,-0.464,0.422,-2.409,-0.022,0.008,-0.009
O9,-0.704,0.719,-1.103,0.031,-0.019,-0.002
H10,1.204,1.576,1.386,-0.038,-0.095,-0.036
H11,0.042,1.341,2.711,0.000,0.032,0.012
H12,-0.498,2.042,1.179,0.003,0.013,0.005
H13,-1.700,-1.199,1.161,-1.869,-7.804,-3.779
H14,0.679,-1.004,2.588,-0.001,-0.019,-0.010
H15,1.300,-1.846,-0.841,0.015,-0.017,0.008
H16,0.718,-1.089,-3.426,0.003,-0.005,-0.011
H17,-0.952,1.053,-3.128,0.010,-0.012,0.008

C#CCC/C(=N\CCC=C)OC

Energy above the relaxed shape: 1.494 eV

atom,x (Å),y (Å),z (Å),Fx (eV/Å),Fy (eV/Å),Fz (eV/Å)
C1,2.461,1.788,-2.230,2.689,0.346,0.376
C2,1.277,1.619,-2.186,-3.190,-0.087,-1.112
C3,-0.293,1.426,-2.367,4.928,1.409,3.506
C4,-0.727,0.869,-1.021,-0.704,0.842,0.265
C5,-0.247,-0.475,-0.666,0.382,1.291,-0.936
N6,0.612,-0.837,0.137,2.498,-0.001,3.777
C7,1.237,0.072,1.143,-2.233,2.657,-1.917
C8,0.585,0.034,2.507,0.931,-3.508,0.895
C9,-0.799,0.522,2.500,-1.530,0.317,0.402
C10,-1.913,-0.232,2.557,-0.763,1.665,0.094
O11,-0.723,-1.367,-1.491,-2.271,0.068,-2.135
C12,-0.323,-2.659,-1.358,0.266,-3.866,-0.013
H13,3.557,1.936,-2.156,-1.614,-0.232,-0.144
H14,-0.666,2.421,-2.541,-0.539,-0.077,-0.411
H15,-0.348,0.707,-3.087,-0.847,-1.498,-2.304
H16,-0.502,1.527,-0.198,0.141,0.442,-0.030
H17,-1.776,0.830,-1.091,-1.595,-0.241,0.265
H18,2.263,-0.125,1.189,1.435,-0.528,0.084
H19,1.139,1.198,0.841,0.393,-1.756,0.056
H20,0.639,-1.094,2.835,-0.405,1.913,-0.406
H21,1.228,0.549,3.237,-0.278,0.151,-0.318
H22,-0.922,1.604,2.481,0.020,-0.062,-0.164
H23,-1.866,-1.273,2.657,0.298,-1.409,0.001
H24,-2.968,0.160,2.582,1.457,-0.053,-0.138
H25,-0.524,-3.079,-0.309,0.197,0.612,-1.536
H26,0.754,-2.769,-1.554,-0.226,0.121,0.276
H27,-0.839,-3.326,-2.168,0.559,1.487,1.566

O=C(Cc1ccc(C(F)(F)F)cc1)O/N=C\Br

Energy above the relaxed shape: 0.600 eV

atom,x (Å),y (Å),z (Å),Fx (eV/Å),Fy (eV/Å),Fz (eV/Å)
O1,-0.665,-0.609,3.405,1.557,-1.382,-2.399
C2,-0.065,-1.100,2.444,-1.224,1.969,2.745
C3,-0.701,-1.736,1.245,1.087,-0.921,0.520
C4,-0.746,-0.779,0.115,-0.190,0.724,-1.421
C5,0.354,-0.664,-0.808,-1.978,0.212,1.352
C6,0.305,0.241,-1.838,-0.100,-0.867,1.212
C7,-0.816,1.031,-1.953,1.295,1.372,-3.248
C8,-0.866,1.962,-3.170,-0.538,-0.457,-0.065
F9,-1.468,1.420,-4.261,0.321,-0.345,0.568
F10,-1.555,3.052,-2.914,-0.589,0.855,0.453
F11,0.334,2.354,-3.566,0.688,-0.123,-0.061
C12,-1.862,0.964,-1.141,-3.755,-0.717,2.563
C13,-1.895,0.003,-0.069,3.142,1.102,-2.582
O14,1.301,-1.038,2.279,-0.789,-0.704,-1.024
N15,1.968,-0.354,3.250,-0.305,0.211,0.805
C16,3.198,-0.267,3.002,1.439,1.028,1.209
Br17,4.123,-0.868,1.502,0.063,-0.193,-0.281
H18,-0.085,-2.617,0.997,-0.354,0.233,-0.052
H19,-1.677,-2.047,1.567,-0.422,-0.142,-0.036
H20,1.177,-1.294,-0.634,1.037,-0.596,0.010
H21,1.116,0.321,-2.496,0.832,0.187,-0.868
H22,-2.795,1.577,-1.300,1.331,-0.594,0.089
H23,-2.707,-0.037,0.556,-1.747,-0.239,1.421
H24,3.834,0.259,3.761,-0.804,-0.611,-0.909

CC(C)/C=C/C(=O)COc1ccccc1

Energy above the relaxed shape: 0.567 eV

atom,x (Å),y (Å),z (Å),Fx (eV/Å),Fy (eV/Å),Fz (eV/Å)
C1,-1.552,-3.089,-0.575,0.245,-0.383,-1.135
C2,-1.068,-2.279,-1.838,-0.495,5.591,7.597
C3,-2.067,-1.083,-2.000,0.301,-0.949,-0.825
C4,0.313,-1.727,-1.440,-0.360,-0.817,-0.921
C5,0.705,-0.453,-1.327,-0.273,-0.082,0.035
C6,2.106,-0.131,-0.985,0.009,-0.019,0.146
O7,2.990,-0.960,-0.895,0.004,0.007,-0.010
C8,2.459,1.338,-0.777,0.024,0.013,-0.042
O9,1.362,2.161,-0.444,0.007,-0.013,0.016
C10,0.804,1.977,0.790,-0.011,0.015,-0.023
C11,1.276,1.075,1.738,-0.033,0.021,0.010
C12,0.619,0.974,2.965,0.025,-0.028,0.022
C13,-0.492,1.753,3.247,-0.008,0.019,-0.028
C14,-0.956,2.651,2.286,0.003,-0.002,-0.005
C15,-0.315,2.764,1.063,0.008,-0.014,0.027
H16,-1.640,-2.500,0.338,0.134,0.261,-0.291
H17,-0.854,-3.904,-0.386,-0.062,-0.086,0.105
H18,-2.527,-3.519,-0.801,-0.041,-0.078,0.102
H19,-1.010,-2.835,-2.623,0.301,-3.428,-4.797
H20,-2.185,-0.453,-1.117,0.285,-0.308,0.080
H21,-3.044,-1.497,-2.247,-0.081,0.127,-0.030
H22,-1.747,-0.453,-2.828,-0.106,0.101,-0.035
H23,1.064,-2.493,-1.275,0.123,0.051,0.073
H24,0.020,0.373,-1.456,0.020,0.015,-0.063
H25,3.260,1.402,-0.038,-0.020,-0.005,-0.010
H26,2.837,1.724,-1.724,-0.006,-0.002,0.010
H27,2.133,0.449,1.547,0.024,-0.017,-0.006
H28,0.990,0.273,3.699,-0.008,0.006,-0.007
H29,-0.993,1.667,4.199,-0.002,-0.006,0.011
H30,-1.822,3.264,2.490,-0.002,0.006,0.001
H31,-0.658,3.456,0.307,-0.003,0.005,-0.005